# Vibrations (calculated, isolated molecules, harmonic)

## CS[C@H](C#N)CCC#N, C6H8N2S

Harmonic vibrations (cm^-1): 43, 56, 89, 130, 155, 175, 213, 243, 302, 335, 370, 494, 547, 579, 730, 747, 841, 882, 917, 978, 987, 1021, 1079, 1110, 1196, 1226, 1273, 1349, 1363, 1376, 1386, 1476, 1483, 1492, 1496, 2284, 2298, 3048, 3057, 3067, 3069, 3117, 3125, 3142, 3153
Zero-point energy: 3.564 eV
Entropy at 298.15 K (vibrations below 60 cm^-1 counted as 60): 427.1 J/(mol K)
Rotational constants (GHz): 2.081, 0.815, 0.735

## NC(=O)C(F)(F)c1cnc[nH]1, C5H5F2N3O

Harmonic vibrations (cm^-1): 47, 68, 130, 168, 253, 284, 341, 367, 379, 405, 500, 592, 621, 628, 654, 680, 707, 788, 850, 875, 925, 962, 1079, 1103, 1112, 1124, 1139, 1169, 1271, 1320, 1392, 1430, 1460, 1502, 1613, 1627, 1779, 3267, 3273, 3609, 3621, 3748
Zero-point energy: 3.029 eV
Entropy at 298.15 K (vibrations below 60 cm^-1 counted as 60): 404.9 J/(mol K)
Rotational constants (GHz): 2.051, 0.869, 0.745

## FC(F)[C@H]1[C@@H]2[C@H]([SiH3])[C@H]12, C5H8F2Si

Harmonic vibrations (cm^-1): 64, 88, 118, 121, 239, 264, 393, 470, 482, 564, 602, 671, 671, 794, 809, 893, 910, 948, 961, 971, 991, 1069, 1074, 1113, 1119, 1121, 1184, 1186, 1220, 1276, 1351, 1385, 1397, 1487, 2253, 2254, 2266, 3082, 3091, 3133, 3251, 3263
Zero-point energy: 3.137 eV
Entropy at 298.15 K (vibrations below 60 cm^-1 counted as 60): 390.5 J/(mol K)
Rotational constants (GHz): 3.789, 0.798, 0.794